Conformers of O=C(O[C@]12C[C@@H]3CC[C@@]31NCN2)c1ccnnc1, calculated (isolated molecules, atoms numbered as in the SMILES, hydrogens last, machine-learned potential, ±0.4 kJ/mol)

conformer: shape | relative energy (kJ/mol)
1: O1-C2-O3-C4 -7°; C2-O3-C4-C5 159°; O1-C2-C13-C14 2° | 0.0
2: O1-C2-O3-C4 3°; C2-O3-C4-C5 161°; O1-C2-C13-C14 1° | 7.7
3: O1-C2-O3-C4 2°; C2-O3-C4-C5 -72°; O1-C2-C13-C14 -1° | 8.0
4: O1-C2-O3-C4 3°; C2-O3-C4-C5 161°; O1-C2-C13-C14 -179° | 8.3
5: O1-C2-O3-C4 -4°; C2-O3-C4-C5 -70°; O1-C2-C13-C14 1° | 11.9